Geometry (computed, isolated molecules, Å, at the energy minimum)

27
C10H13O3P
C -1.0988 -4.7915 1.8944
C 0.4682 -0.9956 1.1545
H 0.9059 2.4146 -2.8262
H 2.1156 3.6439 -2.3917
C -0.2151 3.8037 -0.3833
H -0.9909 3.5211 -1.0936
C -0.5674 0.5114 -0.9470
C -1.1388 -2.8573 0.5972
O 2.2482 2.9818 0.5390
H 2.5154 1.9229 -2.2566
H 1.7728 0.6892 1.4941
C -0.5573 -1.5072 0.3631
C 0.9764 0.2722 0.8930
H -0.5438 -5.1645 2.7469
P 1.1806 2.6674 -0.4295
H 0.8638 -1.5869 1.9662
H -0.9576 -5.4348 1.0301
C 0.4622 1.0314 -0.1570
C 1.7214 2.6588 -2.1468
H -0.9763 1.0893 -1.7662
O -2.0243 -3.3374 -0.0668
H 0.1432 4.8057 -0.6148
C -1.0757 -0.7520 -0.6891
O -0.5685 -3.4873 1.6335
H -2.1594 -4.7279 2.1216
H -0.6290 3.7999 0.6232
H -1.8708 -1.1712 -1.2883
SMILES: COC(=O)c1ccc(P(C)(C)=O)cc1

47
C18H23F3N2O
C 1.6685 -0.8808 0.4835
H 1.5978 1.7090 -2.6711
C 2.1013 0.4496 1.1111
N -0.5806 0.0214 0.3338
H 0.7102 -4.0182 1.4169
C 3.2040 1.1782 0.3397
H 3.4664 0.2420 -1.5946
C 1.4102 -1.9707 1.5192
C -2.5596 1.3645 1.9246
H 0.4752 -1.7486 2.0375
H 0.4052 -4.1829 -0.9159
C 3.0390 1.1595 -1.1823
C 0.8359 -3.2373 -0.5901
H -4.3376 4.0822 -1.0781
H 4.1746 0.7444 0.5907
C 0.8436 -0.0550 -1.7669
H -3.7725 1.9006 3.6178
H 1.6468 -3.0071 -1.2826
H 3.6297 1.9757 -1.6010
F -1.9574 -1.2965 -2.0484
F -1.7890 -3.4243 -1.8008
H 2.4559 0.2634 2.1266
H 3.2348 2.2143 0.6833
C -1.2970 0.9238 -0.1981
H 1.2310 1.0967 1.2195
C 1.5938 1.2789 -1.6682
H -5.0908 3.5926 2.3241
C -1.0734 -2.2909 -1.8862
H -1.2266 1.2446 -1.2374
H -1.9599 0.6213 2.4266
C -0.2100 -2.1274 -0.6548
H -0.0297 0.0841 -2.4027
N -3.0365 2.5393 -0.1140
C -3.5647 2.0774 2.5721
C -4.3006 3.0148 1.8707
F -0.3655 -2.3757 -3.0222
C 0.4244 -0.7124 -0.4456
H 1.0488 1.9864 -1.0386
H -0.9081 -2.2711 0.1735
H 2.1977 -1.9534 2.2730
H 2.3488 -3.7997 0.8363
H 2.4884 -1.2342 -0.1507
C -3.9862 3.1994 0.5232
O -4.6915 4.1074 -0.1821
C -2.3332 1.6282 0.5814
C 1.3556 -3.3492 0.8463
H 1.4829 -0.7642 -2.2989
SMILES: Oc1cccc(/C=N/[C@@]23CCCCC[C@H]2CCC[C@@H]3C(F)(F)F)n1

47
C18H23F3N2O
N 1.2217 0.7803 1.0199
H -2.1731 -0.6081 -1.5404
C 1.8130 0.2833 -2.0429
H -0.0510 -0.2131 2.7899
H -1.7262 -0.6771 2.6599
C -1.3788 -1.8349 0.0351
C 0.5403 -0.0648 -1.2888
C -0.2958 4.2291 -1.9010
C 0.7149 -0.3568 0.2314
H -1.2793 0.1979 0.6144
C 0.0197 2.7126 -0.0831
C 0.9212 2.0058 0.8828
F 2.6269 1.1175 -1.3842
N -1.3029 2.4880 0.0129
H 0.4423 -2.0992 -2.0236
H -2.3571 -2.0113 0.4889
C 0.5632 3.5944 -1.0040
H -3.5338 2.2924 0.0214
C -0.7201 -0.9299 2.3147
F 2.5467 -0.7920 -2.3642
C 1.7723 -1.4584 0.4329
H -0.2691 -0.9073 -3.0919
H 1.6309 3.7517 -1.0404
C -0.4073 -2.3388 2.8199
H -1.2413 -3.0044 2.5881
O -3.4226 2.8965 -0.7213
H -2.3640 4.4576 -2.4940
C 1.9662 -1.9822 1.8551
C -0.6915 -0.7050 0.7975
H -2.0110 -2.3022 -1.9805
H 1.4316 2.6852 1.5676
C -2.0978 3.1206 -0.8322
C -1.5305 -1.4877 -1.4369
C 0.8950 -2.9711 2.3079
H 1.3029 -3.6050 3.0969
C -1.6542 3.9937 -1.8274
H 1.5558 -2.3047 -0.2223
H -0.0868 0.8193 -1.3917
H 2.0470 -1.1437 2.5482
H 2.7217 -1.0410 0.0963
H 0.0981 4.8994 -2.6516
H -0.8171 -2.7667 0.1325
H 2.9316 -2.4915 1.8751
H -0.3693 -2.2800 3.9096
F 1.5053 0.8911 -3.2040
H 0.6810 -3.6430 1.4725
C -0.1687 -1.1964 -2.0452
SMILES: Oc1cccc(/C=N\[C@@]23CCCCC[C@@H]2CCC[C@@H]3C(F)(F)F)n1

35
C13H21N
C -0.3047 -2.4714 0.2279
H 3.1753 -0.6419 -1.4982
C -2.5967 0.5291 2.3385
H 3.0918 -0.7017 -3.2638
H 0.2718 2.3459 1.7148
H 0.6996 0.4590 3.3859
H -2.9654 1.2115 3.1056
H 0.2576 -1.8984 -3.4598
C 1.1875 -0.3154 -2.3137
C 0.4837 -0.7348 -1.0303
H -0.6321 -0.3725 -3.4998
H 0.2153 1.2346 -0.2338
C 0.3643 -0.8167 -3.5033
H 0.8562 -0.5465 -4.4389
H 1.9526 1.5978 -1.6051
C 1.3497 1.1976 -2.4212
H -1.2521 -2.0496 2.0939
H 0.3851 1.7069 -2.4223
H 2.4759 -2.0547 -2.2971
C 2.5707 -0.9720 -2.3443
H -2.8498 -0.4865 2.6400
C -0.7656 -1.6273 1.2259
C -0.3818 0.3654 3.4884
C 0.0505 0.1829 -0.0705
H -1.2960 2.4617 0.9023
H -3.1179 0.7457 1.4059
H -0.6042 -0.6517 3.8089
H 1.8542 1.4395 -3.3566
C -0.7971 2.1611 1.8240
N 0.3068 -2.0530 -0.8807
H -0.4318 -3.5429 0.3223
C -0.5906 -0.2505 1.0877
H -1.1659 2.7995 2.6270
H -0.7136 1.0473 4.2723
C -1.0833 0.7020 2.1681
SMILES: CC(C)(C)c1ccnc(C(C)(C)C)c1

18
C3H8BBrN2O3
N -1.2224 -0.3360 0.8209
H -0.9183 0.4791 1.3324
B 1.2309 1.2300 0.0013
H -2.7976 -1.4982 0.2024
H 1.4154 -0.7060 1.0005
C -0.3587 -0.8207 -0.1275
H -3.1254 -0.4440 1.6221
C -2.6114 -0.5438 0.6758
O 2.0418 1.7904 -0.9146
Br -3.4695 0.7902 -0.5048
H 0.7072 2.9154 0.8226
C 1.0829 -0.3591 0.0170
H 2.5518 -1.6169 -0.6802
O -0.7125 -1.5751 -1.0113
O 0.5570 1.9733 0.9270
H 2.4049 1.0572 -1.4400
H 1.3036 -1.4141 -1.6920
N 1.9203 -0.9220 -1.0515
SMILES: N[C@@H](B(O)O)C(=O)NCBr

34
C10H10Cl2F5NO5S
F -3.1516 -4.8152 -2.5428
N -1.2402 3.0766 -0.5639
H 1.3046 0.6405 -1.2322
S 0.2301 2.6374 -1.1267
H 0.3043 -1.6047 1.4279
Cl 0.8504 -2.1170 -1.2848
O -3.7496 -3.6482 -0.7408
C -0.7615 0.0685 -1.2689
O 0.1318 2.6791 -2.5500
C -0.2507 -0.8526 0.8755
C -0.5760 -1.2734 -0.5600
F 4.8228 0.1906 3.6273
H -1.1991 3.5541 0.3243
H 3.1717 1.3269 -0.0204
H 2.4239 2.1155 1.3993
F -4.4088 -3.0986 -2.7986
H 2.8494 0.3607 3.4154
O 1.2655 3.3339 -0.4347
C 0.5680 0.4446 0.7628
Cl -0.0950 1.6359 1.9794
C 3.7797 0.8155 3.0812
H -0.7378 -0.0152 -2.3509
C -1.7287 -2.1531 -0.6482
H -1.1906 -0.6484 1.3831
C -4.1159 -4.1028 -1.9919
O 1.8734 0.1450 1.0882
H -1.7566 3.5703 -1.2775
C -2.6909 -2.8657 -0.7206
F -5.1767 -4.8526 -1.8172
C 0.3817 0.9110 -0.7133
O 3.9527 0.7626 1.7260
F 3.7999 2.1002 3.5062
H -1.7196 0.4886 -0.9581
C 2.8395 1.1900 1.0048
SMILES: NS(=O)(=O)[C@@H]1C[C@](Cl)(C#COC(F)(F)F)C[C@@]1(Cl)OCOC(F)F